Effects of one substituent, calculated (isolated molecules, 298.15 K, from a machine-learned potential, ±0.019 eV)

Addition of bromine to the C=C bond with BrBr:

substituent	molecule	product	reaction enthalpy (eV)
4-methoxyphenyl	C=CC(=O)Cc1ccc(OC)cc1	COc1ccc(CC(=O)C(Br)CBr)cc1	-1.205
dimethylamino	C=CC(=O)CN(C)C	CN(C)CC(=O)C(Br)CBr	-1.203
4-methylphenyl	C=CC(=O)Cc1ccc(C)cc1	Cc1ccc(CC(=O)C(Br)CBr)cc1	-1.200
methylthio	C=CC(=O)CSC	CSCC(=O)C(Br)CBr	-1.196
2-thienyl	C=CC(=O)Cc1cccs1	O=C(Cc1cccs1)C(Br)CBr	-1.185
4-(trifluoromethyl)phenyl	C=CC(=O)Cc1ccc(C(F)(F)F)cc1	O=C(Cc1ccc(C(F)(F)F)cc1)C(Br)CBr	-1.180
silyl	C=CC(=O)C[SiH3]	O=C(C[SiH3])C(Br)CBr	-1.176
2-furyl	C=CC(=O)Cc1ccco1	O=C(Cc1ccco1)C(Br)CBr	-1.175
4-cyanophenyl	C=CC(=O)Cc1ccc(C#N)cc1	N#Cc1ccc(CC(=O)C(Br)CBr)cc1	-1.174
4-nitrophenyl	C=CC(=O)Cc1ccc([N+](=O)[O-])cc1	O=C(Cc1ccc([N+](=O)[O-])cc1)C(Br)CBr	-1.171
methoxy	C=CC(=O)COC	COCC(=O)C(Br)CBr	-1.168
phenoxy	C=CC(=O)COc1ccccc1	O=C(COc1ccccc1)C(Br)CBr	-1.168
cyclopropyl	C=CC(=O)CC1CC1	O=C(CC1CC1)C(Br)CBr	-1.168
mercapto	C=CC(=O)CS	O=C(CS)C(Br)CBr	-1.163
methyl	C=CC(=O)CC	CCC(=O)C(Br)CBr	-1.161
propynyl	C=CC(=O)CC#CC	CC#CCC(=O)C(Br)CBr	-1.161
cyclobutyl	C=CC(=O)CC1CCC1	O=C(CC1CCC1)C(Br)CBr	-1.157
trimethylsilyl	C=CC(=O)C[Si](C)(C)C	C[Si](C)(C)CC(=O)C(Br)CBr	-1.154
2-hydroxyethyl	C=CC(=O)CCCO	O=C(CCCO)C(Br)CBr	-1.149
aminomethyl	C=CC(=O)CCN	NCCC(=O)C(Br)CBr	-1.145
oxiranyl	C=CC(=O)CC1CO1	O=C(CC1CO1)C(Br)CBr	-1.142
propargyl	C#CCCC(=O)C=C	C#CCCC(=O)C(Br)CBr	-1.140
H	C=CC(C)=O	CC(=O)C(Br)CBr	-1.137
methoxycarbonyl	C=CC(=O)CC(=O)OC	COC(=O)CC(=O)C(Br)CBr	-1.133
trifluoromethoxy	C=CC(=O)COC(F)(F)F	O=C(COC(F)(F)F)C(Br)CBr	-1.127
dihydroxyboryl	C=CC(=O)CB(O)O	O=C(CB(O)O)C(Br)CBr	-1.126
methoxymethyl	C=CC(=O)CCOC	COCCC(=O)C(Br)CBr	-1.125
fluoromethyl	C=CC(=O)CCF	O=C(CCF)C(Br)CBr	-1.123
chloro	C=CC(=O)CCl	O=C(CCl)C(Br)CBr	-1.122
fluoro	C=CC(=O)CF	O=C(CF)C(Br)CBr	-1.121
carbamoyl	C=CC(=O)CC(N)=O	NC(=O)CC(=O)C(Br)CBr	-1.117
methylsulfinyl	C=CC(=O)CS(C)=O	CS(=O)CC(=O)C(Br)CBr	-1.114
cyano	C=CC(=O)CC#N	N#CCC(=O)C(Br)CBr	-1.108
acetyl	C=CC(=O)CC(C)=O	CC(=O)CC(=O)C(Br)CBr	-1.107
formyl	C=CC(=O)CC=O	O=CCC(=O)C(Br)CBr	-1.106
difluoromethyl	C=CC(=O)CC(F)F	O=C(CC(F)F)C(Br)CBr	-1.102
acetamido	C=CC(=O)CNC(C)=O	CC(=O)NCC(=O)C(Br)CBr	-1.099
hydroxy	C=CC(=O)CO	O=C(CO)C(Br)CBr	-1.094
cyanomethyl	C=CC(=O)CCC#N	N#CCCC(=O)C(Br)CBr	-1.087
nitro	C=CC(=O)C[N+](=O)[O-]	O=C(C[N+](=O)[O-])C(Br)CBr	-1.070

Bond dissociation enthalpy:

substituent	molecule	product	bond dissociation enthalpy (eV)
dimethylamino	CN(C)c1nc([N+](=O)[O-])c[nH]1	CN(C)C1=NC([N+](=O)[O-])=C[N]1 + [H]	3.364
amino	Nc1nc([N+](=O)[O-])c[nH]1	NC1=NC([N+](=O)[O-])=C[N]1 + [H]	3.580
methylthio	CSc1nc([N+](=O)[O-])c[nH]1	CSC1=NC([N+](=O)[O-])=C[N]1 + [H]	3.862
mercapto	O=[N+]([O-])c1c[nH]c(S)n1	O=[N+]([O-])C1=C[N]C(S)=N1 + [H]	3.916
methoxy	COc1nc([N+](=O)[O-])c[nH]1	COC1=NC([N+](=O)[O-])=C[N]1 + [H]	3.934
hydroxy	O=[N+]([O-])c1c[nH]c(O)n1	O=[N+]([O-])C1=C[N]C(O)=N1 + [H]	3.965
phenyl	O=[N+]([O-])c1c[nH]c(-c2ccccc2)n1	O=[N+]([O-])C1=C[N]C(c2ccccc2)=N1 + [H]	3.972
vinyl	C=Cc1nc([N+](=O)[O-])c[nH]1	C=CC1=NC([N+](=O)[O-])=C[N]1 + [H]	4.013
acetamido	CC(=O)Nc1nc([N+](=O)[O-])c[nH]1	CC(=O)NC1=NC([N+](=O)[O-])=C[N]1 + [H]	4.049
cyclopropyl	O=[N+]([O-])c1c[nH]c(C2CC2)n1	O=[N+]([O-])C1=C[N]C(C2CC2)=N1 + [H]	4.072
fluoro	O=[N+]([O-])c1c[nH]c(F)n1	O=[N+]([O-])C1=C[N]C(F)=N1 + [H]	4.094
chloro	O=[N+]([O-])c1c[nH]c(Cl)n1	O=[N+]([O-])C1=C[N]C(Cl)=N1 + [H]	4.175
bromo	O=[N+]([O-])c1c[nH]c(Br)n1	O=[N+]([O-])C1=C[N]C(Br)=N1 + [H]	4.198
ethynyl	C#Cc1nc([N+](=O)[O-])c[nH]1	C#CC1=NC([N+](=O)[O-])=C[N]1 + [H]	4.215
ethyl	CCc1nc([N+](=O)[O-])c[nH]1	CCC1=NC([N+](=O)[O-])=C[N]1 + [H]	4.223
methyl	Cc1nc([N+](=O)[O-])c[nH]1	CC1=NC([N+](=O)[O-])=C[N]1 + [H]	4.225
isopropyl	CC(C)c1nc([N+](=O)[O-])c[nH]1	CC(C)C1=NC([N+](=O)[O-])=C[N]1 + [H]	4.226
tert-butyl	CC(C)(C)c1nc([N+](=O)[O-])c[nH]1	CC(C)(C)C1=NC([N+](=O)[O-])=C[N]1 + [H]	4.235
acetoxy	CC(=O)Oc1nc([N+](=O)[O-])c[nH]1	CC(=O)OC1=NC([N+](=O)[O-])=C[N]1 + [H]	4.239
benzyl	O=[N+]([O-])c1c[nH]c(Cc2ccccc2)n1	O=[N+]([O-])C1=C[N]C(Cc2ccccc2)=N1 + [H]	4.281
hydroxymethyl	O=[N+]([O-])c1c[nH]c(CO)n1	O=[N+]([O-])C1=C[N]C(CO)=N1 + [H]	4.300
aminomethyl	NCc1nc([N+](=O)[O-])c[nH]1	NCC1=NC([N+](=O)[O-])=C[N]1 + [H]	4.344
cyano	N#Cc1nc([N+](=O)[O-])c[nH]1	N#CC1=NC([N+](=O)[O-])=C[N]1 + [H]	4.371
H	O=[N+]([O-])c1c[nH]cn1	O=[N+]([O-])C1=C[N]C=N1 + [H]	4.373
trifluoromethyl	O=[N+]([O-])c1c[nH]c(C(F)(F)F)n1	O=[N+]([O-])C1=C[N]C(C(F)(F)F)=N1 + [H]	4.478
methylsulfonyl	CS(=O)(=O)c1nc([N+](=O)[O-])c[nH]1	CS(=O)(=O)C1=NC([N+](=O)[O-])=C[N]1 + [H]	4.566
nitro	O=[N+]([O-])c1c[nH]c([N+](=O)[O-])n1	O=[N+]([O-])C1=C[N]C([N+](=O)[O-])=N1 + [H]	4.586
methoxycarbonyl	COC(=O)c1nc([N+](=O)[O-])c[nH]1	COC(=O)C1=NC([N+](=O)[O-])=C[N]1 + [H]	4.611
formyl	O=Cc1nc([N+](=O)[O-])c[nH]1	O=CC1=NC([N+](=O)[O-])=C[N]1 + [H]	4.614
acetyl	CC(=O)c1nc([N+](=O)[O-])c[nH]1	CC(=O)C1=NC([N+](=O)[O-])=C[N]1 + [H]	4.646
carbamoyl	NC(=O)c1nc([N+](=O)[O-])c[nH]1	NC(=O)C1=NC([N+](=O)[O-])=C[N]1 + [H]	4.665
carboxy	O=C(O)c1nc([N+](=O)[O-])c[nH]1	O=C(O)C1=NC([N+](=O)[O-])=C[N]1 + [H]	4.679

substituent	molecule	product	bond dissociation enthalpy (eV)
methylsulfonyl	CC(Br)CS(C)(=O)=O	C[C](Br)CS(C)(=O)=O + [H]	4.095
bromo	CC(Br)CBr	C[C](Br)CBr + [H]	4.114
tert-butyl	CC(Br)CC(C)(C)C	C[C](Br)CC(C)(C)C + [H]	4.123
mercapto	CC(Br)CS	C[C](Br)CS + [H]	4.154
methylthio	CSCC(C)Br	CSC[C](C)Br + [H]	4.171
chloro	CC(Br)CCl	C[C](Br)CCl + [H]	4.189
dimethylamino	CC(Br)CN(C)C	C[C](Br)CN(C)C + [H]	4.190
trifluoromethyl	CC(Br)CC(F)(F)F	C[C](Br)CC(F)(F)F + [H]	4.196
isopropyl	CC(C)CC(C)Br	C[C](Br)CC(C)C + [H]	4.206
carbamoyl	CC(Br)CC(N)=O	C[C](Br)CC(N)=O + [H]	4.207
nitro	CC(Br)C[N+](=O)[O-]	C[C](Br)C[N+](=O)[O-] + [H]	4.209
aminomethyl	CC(Br)CCN	C[C](Br)CCN + [H]	4.215
benzyl	CC(Br)CCc1ccccc1	C[C](Br)CCc1ccccc1 + [H]	4.216
H	CC(C)Br	C[C](C)Br + [H]	4.216
vinyl	C=CCC(C)Br	C=CC[C](C)Br + [H]	4.216
ethyl	CCCC(C)Br	CCC[C](C)Br + [H]	4.218
acetyl	CC(=O)CC(C)Br	C[C](Br)CC(C)=O + [H]	4.219
acetoxy	CC(=O)OCC(C)Br	C[C](Br)COC(C)=O + [H]	4.220
phenyl	CC(Br)Cc1ccccc1	C[C](Br)Cc1ccccc1 + [H]	4.224
hydroxymethyl	CC(Br)CCO	C[C](Br)CCO + [H]	4.225
formyl	CC(Br)CC=O	C[C](Br)CC=O + [H]	4.226
methyl	CCC(C)Br	CC[C](C)Br + [H]	4.228
cyclopropyl	CC(Br)CC1CC1	C[C](Br)CC1CC1 + [H]	4.229
methoxy	COCC(C)Br	COC[C](C)Br + [H]	4.247
amino	CC(Br)CN	C[C](Br)CN + [H]	4.249
methoxycarbonyl	COC(=O)CC(C)Br	COC(=O)C[C](C)Br + [H]	4.254
fluoro	CC(Br)CF	C[C](Br)CF + [H]	4.256
cyano	CC(Br)CC#N	C[C](Br)CC#N + [H]	4.260
ethynyl	C#CCC(C)Br	C#CC[C](C)Br + [H]	4.264
carboxy	CC(Br)CC(=O)O	C[C](Br)CC(=O)O + [H]	4.268
acetamido	CC(=O)NCC(C)Br	C[C](Br)CNC(C)=O + [H]	4.269
hydroxy	CC(Br)CO	C[C](Br)CO + [H]	4.281